Relaxed molecules, calculated positions (Å). Atoms in the order of the SMILES, hydrogens last

atom x y z
C1 -1.607 -0.016 -2.066
C2 -1.197 0.591 -0.750
O3 -1.881 0.513 0.255
N4 -0.017 1.281 -0.778
C5 0.550 1.825 0.422
S6 1.822 0.804 1.221
C7 0.832 -0.609 1.752
C8 1.047 -1.842 0.910
F9 0.319 -2.859 1.386
F10 0.691 -1.665 -0.369
F11 2.325 -2.231 0.912
H12 -0.750 -0.377 -2.630
H13 -2.123 0.738 -2.660
H14 -2.291 -0.836 -1.873
H15 0.594 1.132 -1.561
H16 -0.262 2.007 1.120
H17 1.059 2.763 0.210
H18 -0.226 -0.353 1.725
H19 1.113 -0.866 2.772

Bonds of each atom but hydrogen, with their lengths:
C1: C2 1.506, H12 1.088, H13 1.090, H14 1.085
C2: C1 1.506, O3 1.218, N4 1.367
O3: C2 1.218
N4: C2 1.367, C5 1.434, H15 1.004
C5: N4 1.434, S6 1.816, H16 1.086, H17 1.088
S6: C5 1.816, C7 1.805
C7: S6 1.805, C8 1.508, H18 1.089, H19 1.089
C8: C7 1.508, F9 1.338, F10 1.339, F11 1.336
F9: C8 1.338
F10: C8 1.339
F11: C8 1.336

Double bond: C2=O3

SMILES: CC(=O)NCSCC(F)(F)F

---

atom x y z
O1 -1.220 0.642 -1.653
C2 -0.570 -0.375 -1.558
C3 0.699 -0.453 -0.797
N4 1.293 0.794 -0.312
C5 0.687 -0.105 0.660
C6 -0.578 0.278 1.358
F7 -1.225 -0.872 1.789
H8 -0.902 -1.306 -2.041
H9 1.397 -1.211 -1.124
H10 0.631 1.537 -0.536
H11 1.401 -0.635 1.276
H12 -0.358 0.882 2.238
H13 -1.252 0.823 0.699

Bonds of each atom but hydrogen, with their lengths:
O1: C2 1.211
C2: O1 1.211, C3 1.482, H8 1.100
C3: C2 1.482, N4 1.464, C5 1.498, H9 1.081
N4: C3 1.464, C5 1.456, H10 1.020
C5: C3 1.498, N4 1.456, C6 1.495, H11 1.082
C6: C5 1.495, F7 1.388, H12 1.090, H13 1.089
F7: C6 1.388

Double bond: O1=C2

SMILES: O=C[C@H]1N[C@H]1CF

---

atom x y z
C1 1.518 -3.134 0.846
N2 0.895 -2.272 -0.150
C3 -0.373 -2.831 -0.592
C4 0.705 -0.960 0.381
N5 1.840 -0.047 0.367
C6 0.709 0.185 -0.558
C7 -0.125 1.389 -0.330
C8 -1.010 1.812 -1.321
C9 -1.827 2.918 -1.113
C10 -1.765 3.613 0.089
C11 -0.880 3.199 1.079
C12 -0.062 2.094 0.872
H13 0.880 -3.278 1.729
H14 1.720 -4.109 0.404
H15 2.461 -2.697 1.169
H16 -0.199 -3.808 -1.042
H17 -1.086 -2.954 0.236
H18 -0.819 -2.176 -1.338
H19 0.090 -0.879 1.280
H20 2.586 -0.494 -0.157
H21 0.870 -0.090 -1.593
H22 -1.055 1.276 -2.260
H23 -2.506 3.240 -1.891
H24 -2.395 4.477 0.250
H25 -0.819 3.743 2.011
H26 0.646 1.780 1.625

Bonds of each atom but hydrogen, with their lengths:
C1: N2 1.457, H13 1.099, H14 1.089, H15 1.088
N2: C1 1.457, C3 1.455, C4 1.428
C3: N2 1.455, H16 1.090, H17 1.100, H18 1.088
C4: N2 1.428, N5 1.457, C6 1.481, H19 1.092
N5: C4 1.457, C6 1.479, H20 1.015
C6: C4 1.481, N5 1.479, C7 1.482, H21 1.083
C7: C6 1.482, C8 1.394, C12 1.395
C8: C7 1.394, C9 1.391, H22 1.082
C9: C8 1.391, C10 1.390, H23 1.082
C10: C9 1.390, C11 1.391, H24 1.081
C11: C10 1.391, C12 1.390, H25 1.081
C12: C7 1.395, C11 1.390, H26 1.080

Aromatic bonds: C7:C8, C7:C12, C8:C9, C9:C10, C10:C11, C11:C12

SMILES: CN(C)[C@H]1N[C@@H]1c1ccccc1